Computed conformers (gas phase, atoms numbered as in the SMILES, hydrogens last, from a machine-learned potential, ±0.1 kcal/mol)

C[S@@](=O)/C=N/CF:

conformer: shape | ΔE (kcal/mol)
- 1: C1-S2-C4-N5 48°; C4-N5-C6-F7 0° | 0.00
- 2: C1-S2-C4-N5 89°; C4-N5-C6-F7 2° | 0.11

C[S@@](=O)/C=N\CF:

- 1: C1-S2-C4-N5 85°; C4-N5-C6-F7 -5° | 0.00
- 2: C1-S2-C4-N5 -120°; C4-N5-C6-F7 -175° | 1.67
- 3: C1-S2-C4-N5 89°; C4-N5-C6-F7 165° | 3.15
- 4: C1-S2-C4-N5 -100°; C4-N5-C6-F7 54° | 4.21

C[C@@H]1C[C@H]([N+](=O)[O-])CO1:

- 1: C3-C4-N5-O6 172° | 0.00
- 2: C3-C4-N5-O6 122° | 0.42

NC(=O)[C@@]1(C(F)F)O[C@@H]1N:

- 1: H11-N1-C2-O3 -7°; N1-C2-C4-C5 -141°; C2-C4-C5-F6 -177°; O8-C9-N10-H15 -37° | 0.00
- 2: H11-N1-C2-O3 -8°; N1-C2-C4-C5 -155°; C2-C4-C5-F6 -84°; O8-C9-N10-H15 -40° | 1.87
- 3: H11-N1-C2-O3 -7°; N1-C2-C4-C5 -142°; C2-C4-C5-F6 -174°; O8-C9-N10-H15 -63° | 1.96
- 4: H11-N1-C2-O3 -8°; N1-C2-C4-C5 -156°; C2-C4-C5-F6 154°; O8-C9-N10-H15 -56° | 3.05
- 5: H11-N1-C2-O3 170°; N1-C2-C4-C5 -12°; C2-C4-C5-F6 -62°; O8-C9-N10-H15 -160° | 5.10

N=C(CC(F)F)c1ccc([N+](=O)[O-])cc1:

- 1: N1-C2-C3-C4 -67°; C2-C3-C4-F5 176°; N1-C2-C7-C8 -37°; C9-C10-N11-O12 0° | 0.00
- 2: N1-C2-C3-C4 107°; C2-C3-C4-F5 178°; N1-C2-C7-C8 -13°; C9-C10-N11-O12 180° | 0.35
- 3: N1-C2-C3-C4 86°; C2-C3-C4-F5 66°; N1-C2-C7-C8 -174°; C9-C10-N11-O12 -1° | 0.72
- 4: N1-C2-C3-C4 -68°; C2-C3-C4-F5 180°; N1-C2-C7-C8 -139°; C9-C10-N11-O12 -179° | 0.87

C=C[C@@H](CO)[S@@](C)=O:

- 1: C1-C2-C3-C4 128°; C2-C3-C4-O5 -167°; C3-C4-O5-H15 -57°; C2-C3-S6-C7 81°; hydrogen bond O5-H···O8 1.93 Å | 0.00
- 2: C1-C2-C3-C4 -63°; C2-C3-C4-O5 -166°; C3-C4-O5-H15 -54°; C2-C3-S6-C7 74°; hydrogen bond O5-H···O8 1.94 Å | 1.03
- 3: C1-C2-C3-C4 135°; C2-C3-C4-O5 66°; C3-C4-O5-H15 84°; C2-C3-S6-C7 91° | 1.70
- 4: C1-C2-C3-C4 130°; C2-C3-C4-O5 52°; C3-C4-O5-H15 61°; C2-C3-S6-C7 160°; hydrogen bond O5-H···O8 1.92 Å | 1.94